Geometry and vibrations of C[Si](C)(C)CC(=O)C(=O)CCl, C7H13ClO2Si, calculated (isolated molecules, Å, at the energy minimum)

Harmonic vibrations (cm^-1): 28, 49, 55, 76, 104, 141, 147, 159, 166, 173, 185, 214, 221, 254, 278, 370, 446, 505, 533, 596, 660, 673, 683, 702, 710, 731, 751, 770, 827, 844, 872, 876, 892, 933, 1041, 1124, 1142, 1200, 1278, 1292, 1296, 1302, 1331, 1440, 1455, 1459, 1460, 1461, 1469, 1472, 1477, 1740, 1771, 3029, 3029, 3029, 3060, 3110, 3112, 3113, 3115, 3115, 3116, 3119, 3132, 3195
Zero-point energy: 491 kJ/mol
Entropy at 298.15 K (vibrations below 60 cm^-1 counted as 60): 516.8 J/(mol K)
Rotational constants (GHz): 1.207, 0.530, 0.501

24
C[Si](C)(C)CC(=O)C(=O)CCl C7H13ClO2Si
H -1.4584 -2.3193 2.0625
C -0.7346 1.5579 -0.3470
C 1.2763 3.1650 -0.5813
C -0.1639 -1.4880 -1.6528
C 0.3878 2.3594 0.3372
H 0.4010 -0.6899 -2.1365
H 1.9122 3.8205 0.0015
H 0.6954 3.7021 -1.3230
C 1.3419 -1.0074 0.9757
H 0.3573 -2.4288 -1.8371
H 1.8768 -1.9578 0.9307
C -1.3191 0.4373 0.4181
Cl 2.3159 2.0091 -1.4584
Si -0.3316 -1.1755 0.1746
O 0.5218 2.3568 1.5371
H -1.3163 0.6621 1.4849
H -1.1397 -1.5426 -2.1364
H -2.3055 -2.6252 0.5447
C -1.3198 -2.5237 1.0001
H -2.3341 0.2571 0.0645
O -1.0630 1.8937 -1.4667
H 1.2530 -0.7200 2.0241
H 1.9564 -0.2591 0.4741
H -0.8098 -3.4838 0.9094